# Computed bond dissociation enthalpy by substituent (isolated molecules, 298.15 K, ±2 kJ/mol)

substituent  molecule                   product                       bond dissociation enthalpy (kJ/mol)
mercapto     O=C(OCS)c1cccc(F)c1        O=[C]OCS + Fc1c[c]ccc1        452.3
acetamido    CC(=O)NCOC(=O)c1cccc(F)c1  CC(=O)NCO[C]=O + Fc1c[c]ccc1  452.6
bromo        O=C(OCBr)c1cccc(F)c1       O=[C]OCBr + Fc1c[c]ccc1       453.1
acetyl       CC(=O)COC(=O)c1cccc(F)c1   CC(=O)CO[C]=O + Fc1c[c]ccc1   454.9
cyano        N#CCOC(=O)c1cccc(F)c1      N#CCO[C]=O + Fc1c[c]ccc1      457.3

substituent     molecule                      product                               bond dissociation enthalpy (kJ/mol)
2-hydroxyethyl  N#CCC(CCO)c1ccccc1            N#CCC(CCO)c1cc[c]cc1 + [H]            472.5
benzyl          N#CCC(Cc1ccccc1)c1ccccc1      N#CCC(Cc1ccccc1)c1cc[c]cc1 + [H]      472.6
H               N#CCCc1ccccc1                 N#CCCc1cc[c]cc1 + [H]                 473.0
difluoromethyl  N#CCC(c1ccccc1)C(F)F          N#CCC(c1cc[c]cc1)C(F)F + [H]          473.4
4-cyanophenyl   N#CCC(c1ccccc1)c1ccc(C#N)cc1  N#CCC(c1cc[c]cc1)c1ccc(C#N)cc1 + [H]  474.0